## Enthalpies of isomers of C18H24N4O, computed (gas phase, 298.15 K, machine-learned potential, ±0.3 kcal/mol)

| isomer | ΔH relative to the lowest isomer listed (kcal/mol) |
| --- | --- |
| CC(C)c1cnc2cc(/C=C/[C@]3(CO)CCCNC3)ncc2n1 | 0.0 |
| CC(C)c1cnc2cc(/C=C\[C@]3(CO)CCCNC3)ncc2n1 | 3.3 |